One bond to hydrogen stretched or pressed: computed positions (Å) and forces (eV/Å, ±0.009); atoms in the order of the SMILES, hydrogens last

molecule                                 bond    relaxed length (Å)  length (Å)  force on H, away from its neighbour (eV/Å)  energy above the relaxed shape (eV)
C[C@@H]1CC[C@@H]1c1ccc([N+](=O)[O-])cc1  C4–H21  1.087               1.414       -4.453                                      0.985
O/C(=C\c1cccs1)C1CC1                     C7–H16  1.076               1.398       -4.946                                      1.071
N#C[C@@](N)(CN)Cc1ccc(F)cc1              C5–H17  1.089               1.308       -3.952                                      0.529

**C[C@@H]1CC[C@@H]1c1ccc([N+](=O)[O-])cc1**

atom  x (Å)   y (Å)   z (Å)   Fx (eV/Å)  Fy (eV/Å)  Fz (eV/Å)
C1    1.918   -1.296  0.803   0.038      0.006      -0.010
C2    0.633   -2.097  0.724   -0.002     0.014      -0.140
C3    0.652   -3.154  -0.407  -0.120     -0.177     -0.100
C4    -0.063  -2.141  -1.327  -2.662     -1.326     -2.073
C5    -0.517  -1.388  -0.060  -0.243     -0.005     -0.082
C6    -0.610  0.106   -0.037  0.002      0.023      -0.078
C7    -0.541  0.868   -1.202  0.008      -0.038     0.015
C8    -0.632  2.254   -1.160  -0.007     0.025      -0.012
C9    -0.788  2.869   0.069   0.005      0.004      0.004
N10   -0.879  4.331   0.126   -0.019     0.046      -0.004
O11   -0.996  4.851   1.226   0.006      -0.022     -0.014
O12   -0.834  4.945   -0.931  0.009      -0.025     0.018
C13   -0.862  2.146   1.252   -0.004     0.029      0.035
C14   -0.775  0.766   1.186   0.001      -0.039     0.031
H15   1.817   -0.438  1.468   -0.004     0.008      0.013
H16   2.729   -1.921  1.175   -0.001     0.000      -0.002
H17   2.210   -0.918  -0.178  -0.002     -0.001     0.005
H18   0.358   -2.467  1.712   -0.018     -0.002     -0.033
H19   0.015   -4.006  -0.176  0.022      0.020      0.019
H20   1.630   -3.513  -0.721  -0.020     0.010      -0.033
H21   -1.067  -2.624  -2.197  3.199      1.569      2.673
H22   0.656   -1.561  -1.903  -0.212     -0.094     -0.211
H23   -1.468  -1.804  0.281   0.027      -0.002     0.014
H24   -0.420  0.377   -2.157  -0.007     -0.012     -0.008
H25   -0.584  2.854   -2.055  0.002      -0.004     0.002
H26   -0.986  2.666   2.189   0.003      -0.012     -0.022
H27   -0.832  0.185   2.098   -0.002     0.009      -0.008

**O/C(=C\c1cccs1)C1CC1**

atom  x (Å)   y (Å)   z (Å)   Fx (eV/Å)  Fy (eV/Å)  Fz (eV/Å)
O1    0.480   -1.690  -0.596  -0.006     0.002      -0.009
C2    0.161   -0.892  0.459   -0.002     0.009      -0.036
C3    -0.513  0.265   0.339   0.000      -0.013     0.018
C4    -0.930  0.834   -0.937  0.046      -0.001     -0.026
C5    -0.266  0.868   -2.143  -0.058     0.019      0.041
C6    -1.002  1.521   -3.169  -0.095     0.123      -0.265
C7    -2.212  1.979   -2.733  -3.121     2.227      -2.294
S8    -2.464  1.608   -1.081  -0.195     0.099      -0.023
C9    0.652   -1.463  1.726   -0.017     -0.038     0.012
C10   2.045   -1.112  2.190   0.031      0.010      0.001
C11   0.846   -0.613  2.943   -0.012     0.001      0.038
H12   0.038   -1.347  -1.382  0.005      -0.003     0.011
H13   -0.796  0.779   1.245   -0.005     0.006      0.004
H14   0.739   0.493   -2.271  -0.007     0.009      -0.014
H15   -0.642  1.659   -4.177  0.004      -0.010     0.011
H16   -3.184  2.676   -3.457  3.439      -2.464     2.562
H17   0.353   -2.491  1.885   0.003      0.020      -0.006
H18   2.587   -0.394  1.593   -0.005     -0.007     0.008
H19   2.641   -1.897  2.629   -0.009     0.004      -0.012
H20   0.621   -1.061  3.899   0.005      0.006      -0.026
H21   0.619   0.439   2.869   0.003      0.002      0.004

**N#C[C@@](N)(CN)Cc1ccc(F)cc1**

atom  x (Å)   y (Å)   z (Å)   Fx (eV/Å)  Fy (eV/Å)  Fz (eV/Å)
N1    2.895   -0.323  -0.300  -0.047     -0.015     -0.001
C2    1.805   -0.714  -0.290  0.058      -0.042     0.017
C3    0.418   -1.252  -0.285  -0.283     -0.111     -0.034
N4    -0.277  -1.010  -1.534  0.008      0.035      -0.008
C5    0.518   -2.767  -0.083  -3.078     -1.194     -0.136
N6    1.265   -3.368  -1.180  -0.231     -0.050     0.038
C7    -0.359  -0.621  0.882   0.003      0.017      0.000
C8    -0.578  0.859   0.722   0.030      0.002      0.016
C9    0.386   1.775   1.145   -0.003     -0.008     -0.005
C10   0.205   3.141   0.966   -0.013     -0.004     0.005
C11   -0.959  3.578   0.361   -0.007     -0.037     -0.010
F12   -1.144  4.896   0.187   -0.005     0.018      0.000
C13   -1.940  2.703   -0.069  0.029      0.032      0.014
C14   -1.739  1.341   0.116   -0.017     -0.021     -0.009
H15   -0.242  -0.031  -1.785  0.009      0.015      -0.004
H16   0.174   -1.550  -2.264  -0.003     -0.009     -0.005
H17   -0.706  -3.226  -0.112  3.694      1.402      0.098
H18   0.940   -2.962  0.908   -0.172     -0.090     -0.009
H19   1.106   -4.364  -1.219  -0.002     0.009      0.003
H20   2.259   -3.226  -1.056  0.021      0.032      0.038
H21   -1.319  -1.135  0.925   0.014      -0.004     -0.011
H22   0.179   -0.825  1.809   0.001      0.004      0.009
H23   1.294   1.420   1.614   0.000      0.001      0.000
H24   0.944   3.858   1.290   0.010      0.012      0.002
H25   -2.835  3.087   -0.533  -0.016     0.007      -0.009
H26   -2.493  0.640   -0.216  0.005      0.003      0.000